# Computed enthalpies of isomers (gas phase, 298.15 K, from a machine-learned potential, ±0.3 kcal/mol)

## C13H20F2N4O

isomer	enthalpy above the lowest of these (kcal/mol)
CC(C)c1nc(F)c(N[C@H](F)[C@H]2CCN2C)c(CO)n1	0.0
CC(C)c1nc(F)c(N[C@H](F)[C@@H]2CCN2C)c(CO)n1	4.3

## C12H17F2N3O6

isomer	enthalpy above the lowest of these (kcal/mol)
CO[C@](O[C@@]1(CO)C[C@@H]1N)(C(F)F)n1cc(C(=O)OCO)cn1	0.0
CO[C@](O[C@]1(CO)C[C@H]1N)(C(F)F)n1cc(C(=O)OCO)cn1	1.0
CO[C@](O[C@@]1(CO)C[C@H]1N)(C(F)F)n1cc(C(=O)OCO)cn1	3.2
CO[C@](O[C@]1(CO)C[C@@H]1N)(C(F)F)n1cc(C(=O)OCO)cn1	4.4

## C6H6ClN3O4

isomer	enthalpy above the lowest of these (kcal/mol)
O=[N+]([O-])[C@H]1N[C@H](Cl)c2oncc2[C@@H]1O	0.0
O=[N+]([O-])[C@H]1N[C@H](Cl)c2oncc2[C@H]1O	1.2
O=[N+]([O-])[C@H]1N[C@@H](Cl)c2oncc2[C@H]1O	1.3
O=[N+]([O-])[C@H]1N[C@@H](Cl)c2oncc2[C@@H]1O	1.4

## C8H14O2

isomer	enthalpy above the lowest of these (kcal/mol)
CCCC(=O)/C=C(\O)CC	0.0
CCCC(=O)/C=C(/O)CC	9.9

## C8H14N2O2

isomer	enthalpy above the lowest of these (kcal/mol)
CCC(=O)[C@H]1C[C@H](/C=N/O)CN1	0.0
CCC(=O)[C@H]1C[C@@H](/C=N/O)CN1	0.1
CCC(=O)[C@H]1C[C@@H](/C=N\O)CN1	0.5
CCC(=O)[C@H]1C[C@H](/C=N\O)CN1	0.6

## C10H16O

isomer	enthalpy above the lowest of these (kcal/mol)
C=CC/C=C/[C@H](O)C1CCC1	0.0
C=CC/C=C\[C@H](O)C1CCC1	1.0

## C13H19N7O

isomer	enthalpy above the lowest of these (kcal/mol)
CN(C)c1cnncc1CCn1nccc1/C(CN)=N/O	0.0
CN(C)c1cnncc1CCn1nccc1/C(CN)=N\O	3.5

## C5H7NO2

isomer	enthalpy above the lowest of these (kcal/mol)
CC(=O)O[C@H](C)C#N	0.0
NC(=O)[C@H]1CCC1=O	3.0
NC(=O)C/C=C/C=O	4.7
N#CC[C@H](C=O)CO	15.9
CCC(=O)/N=C/C=O	18.4
NCc1ccc(O)o1	18.7
COc1ccc(O)[nH]1	22.6
N#C[C@H]1CCOCO1	23.5
CO/C=C(\O)CC#N	30.4
NCC1=C[C@H]1C(=O)O	42.8
CC#CCC[N+](=O)[O-]	96.3
C#C[C@H](C)C[N+](=O)[O-]	99.0